A distorted molecule, calculated positions (Å), displacements from the relaxed shape (Å), forces (eV/Å, ±0.009) and work on the way back, half of force times distance (eV). Atoms in the order of the SMILES, hydrogens last

## CP(C)[C@@H](O)/C=C/[S@](C)=O

atom x y z dx dy dz Fx Fy Fz work
C1 1.300 0.593 -2.069 -0.085 0.000 0.003 4.050 -1.737 -1.603 0.175
P2 -0.242 -0.145 -2.477 -0.025 0.041 0.022 -0.031 -2.200 -0.707 0.052
C3 -1.263 1.271 -2.419 0.080 0.012 -0.021 -3.834 2.170 -0.465 0.135
C4 -0.643 -1.090 -0.866 -0.013 -0.042 0.020 -0.997 0.138 -2.072 0.017
O5 0.173 -2.245 -0.858 0.047 0.001 -0.059 -0.044 0.532 1.310 0.039
C6 -0.432 -0.238 0.277 -0.053 -0.015 -0.043 0.730 0.460 2.267 0.072
C7 0.453 -0.465 1.260 -0.105 0.013 0.032 2.990 -2.464 -0.087 0.174
S8 0.735 0.718 2.586 -0.059 0.036 0.039 12.691 -12.562 0.212 0.596
C9 0.301 -0.471 3.861 -0.007 -0.041 -0.013 1.746 3.658 1.661 0.092
O10 -0.190 1.609 2.456 0.086 -0.092 0.024 -12.890 12.656 -1.128 1.150
H11 1.261 1.264 -1.285 -0.042 -0.024 -0.048 -0.157 1.515 1.643 0.054
H12 1.783 1.108 -2.971 0.020 -0.014 -0.024 -0.836 -0.674 1.123 0.017
H13 2.094 -0.228 -1.752 -0.004 -0.039 0.064 -1.665 1.452 -0.663 0.046
H14 -1.131 1.956 -3.324 0.060 0.075 -0.044 0.066 -0.992 1.194 0.061
H15 -1.222 1.889 -1.506 -0.054 0.023 0.004 0.438 -0.122 -0.312 0.014
H16 -2.405 0.991 -2.453 -0.027 0.072 -0.048 2.036 0.218 -0.149 0.016
H17 -1.739 -1.309 -0.992 -0.035 -0.041 -0.054 0.803 -0.104 0.283 0.020
H18 0.073 -2.708 -1.674 0.008 -0.018 -0.024 -0.215 -0.268 -0.839 -0.012
H19 -1.005 0.681 0.429 -0.013 0.019 -0.032 -0.183 -0.331 -0.433 -0.005
H20 1.284 -1.379 1.258 0.051 -0.056 0.075 -2.489 2.318 -0.158 0.134
H21 0.968 -1.264 3.878 -0.016 0.018 -0.019 1.200 -1.426 0.118 0.024
H22 0.347 0.169 4.792 -0.035 0.036 -0.009 -0.001 -1.013 -0.727 0.015
H23 -0.649 -0.720 3.658 0.068 0.024 -0.036 -3.411 -1.224 -0.470 0.122

Sum of the work: 3.010 eV. Energy above the relaxed shape: 2.722 eV